Enthalpies of isomers (calculated, gas phase, 298.15 K)

**C10H19NO (±0.9 kJ/mol)**

| isomer | ΔH relative to the lowest isomer listed (kJ/mol) |
| --- | --- |
| C1CC[C@@H]2CCCNC[C@@H]2OC1 | 2.1 |
| C1CC[C@@H]2CCCNC[C@H]2OC1 | 0.0 |

**C17H15NO2 (±4 kJ/mol)**

| isomer | ΔH relative to the lowest isomer listed (kJ/mol) |
| --- | --- |
| C#COCCc1ccccc1[C@@H](OC#C)c1ccc[nH]1 | 530.2 |
| COc1ccncc1C#C[C@@H]1COc2ccccc2C1 | 231.2 |
| C[C@@H](c1ccccc1)c1cc(/C=N/O)c2cocc2c1 | 224.7 |
| CC(=O)N[C@@H]1c2ccoc2C[C@@H]1C#Cc1ccccc1 | 198.2 |
| CC(=O)c1ccc2occ([C@@H](C)c3cccnc3)c2c1 | 33.5 |
| CC(=O)c1c(C)cc2ocnc2c1Cc1ccccc1 | 8.9 |
| CCc1c2ccccc2cc2ccnc(C(=O)OC)c12 | 0.0 |

**C10H13NO (±0.9 kJ/mol)**

| isomer | ΔH relative to the lowest isomer listed (kJ/mol) |
| --- | --- |
| CC(=O)[C@@H]1CCC=C[C@@H]1CC#N | 7.4 |
| CC(=O)[C@@H]1CCC=C[C@H]1CC#N | 0.0 |